Bond dissociation enthalpy by substituent, calculated (gas phase, 298.15 K, from a machine-learned potential, ±0.6 kcal/mol):

| substituent | molecule | product | bond dissociation enthalpy (kcal/mol) |
| --- | --- | --- | --- |
| chloromethyl | CS(=O)(=O)c1cccc(CCCl)c1 | CS(=O)(=O)c1cc[c]c(CCCl)c1 + [H] | 112.7 |
| allyl | C=CCCc1cccc(S(C)(=O)=O)c1 | C=CCCc1[c]ccc(S(C)(=O)=O)c1 + [H] | 112.8 |
| H | Cc1cccc(S(C)(=O)=O)c1 | Cc1[c]ccc(S(C)(=O)=O)c1 + [H] | 112.8 |
| oxiranyl | CS(=O)(=O)c1cccc(CC2CO2)c1 | CS(=O)(=O)c1cc[c]c(CC2CO2)c1 + [H] | 112.8 |
| ethyl | CCCc1cccc(S(C)(=O)=O)c1 | CCCc1[c]ccc(S(C)(=O)=O)c1 + [H] | 112.8 |
| trimethylsilyl | C[Si](C)(C)Cc1cccc(S(C)(=O)=O)c1 | C[Si](C)(C)Cc1[c]ccc(S(C)(=O)=O)c1 + [H] | 112.8 |
| 2-oxopropyl | CC(=O)CCc1cccc(S(C)(=O)=O)c1 | CC(=O)CCc1[c]ccc(S(C)(=O)=O)c1 + [H] | 113.7 |

| substituent | molecule | product | bond dissociation enthalpy (kcal/mol) |
| --- | --- | --- | --- |
| cyclopropyl | O=C(NCC1CC1)NCC1CC1 | O=C(N[CH]C1CC1)NCC1CC1 + [H] | 91.9 |
| aminomethyl | NCCNC(=O)NCC1CC1 | NCCNC(=O)N[CH]C1CC1 + [H] | 92.0 |
| tert-butyl | CC(C)(C)CNC(=O)NCC1CC1 | CC(C)(C)CNC(=O)N[CH]C1CC1 + [H] | 92.0 |
| H | CNC(=O)NCC1CC1 | CNC(=O)N[CH]C1CC1 + [H] | 92.1 |
| carboxy | O=C(O)CNC(=O)NCC1CC1 | O=C(O)CNC(=O)N[CH]C1CC1 + [H] | 92.1 |
| isopropyl | CC(C)CNC(=O)NCC1CC1 | CC(C)CNC(=O)N[CH]C1CC1 + [H] | 92.2 |
| cyano | N#CCNC(=O)NCC1CC1 | N#CCNC(=O)N[CH]C1CC1 + [H] | 92.4 |
| benzyl | O=C(NCCc1ccccc1)NCC1CC1 | O=C(N[CH]C1CC1)NCCc1ccccc1 + [H] | 92.4 |
| ethyl | CCCNC(=O)NCC1CC1 | CCCNC(=O)N[CH]C1CC1 + [H] | 92.5 |
| hydroxymethyl | O=C(NCCO)NCC1CC1 | O=C(N[CH]C1CC1)NCCO + [H] | 92.5 |
| vinyl | C=CCNC(=O)NCC1CC1 | C=CCNC(=O)N[CH]C1CC1 + [H] | 92.6 |
| acetamido | CC(=O)NCNC(=O)NCC1CC1 | CC(=O)NCNC(=O)N[CH]C1CC1 + [H] | 92.9 |
| ethynyl | C#CCNC(=O)NCC1CC1 | C#CCNC(=O)N[CH]C1CC1 + [H] | 93.0 |
| formyl | O=CCNC(=O)NCC1CC1 | O=CCNC(=O)N[CH]C1CC1 + [H] | 93.0 |
| acetoxy | CC(=O)OCNC(=O)NCC1CC1 | CC(=O)OCNC(=O)N[CH]C1CC1 + [H] | 93.0 |
| methylthio | CSCNC(=O)NCC1CC1 | CSCNC(=O)N[CH]C1CC1 + [H] | 93.2 |
| carbamoyl | NC(=O)CNC(=O)NCC1CC1 | NC(=O)CNC(=O)N[CH]C1CC1 + [H] | 93.3 |
| chloro | O=C(NCCl)NCC1CC1 | O=C(N[CH]C1CC1)NCCl + [H] | 93.7 |
| dimethylamino | CN(C)CNC(=O)NCC1CC1 | CN(C)CNC(=O)N[CH]C1CC1 + [H] | 94.4 |
| methoxycarbonyl | COC(=O)CNC(=O)NCC1CC1 | COC(=O)CNC(=O)N[CH]C1CC1 + [H] | 94.7 |